**Conformers, calculated (isolated molecules, atoms numbered as in the SMILES, hydrogens last, ±0.1 kcal/mol)**

**C=C[C@H]1CC(=O)N(Cl)C1**

| conformer | shape | relative energy (kcal/mol) |
| --- | --- | --- |
| 1 | C1-C2-C3-C4 123° | 0.00 |
| 2 | C1-C2-C3-C4 122° | 0.72 |
| 3 | C1-C2-C3-C4 7° | 0.77 |
| 4 | C1-C2-C3-C4 -9° | 1.37 |

**CC(=O)N[C@]1(C)C[C@H](C(F)F)CO[C@@H]1CCO**

| conformer | shape | relative energy (kcal/mol) |
| --- | --- | --- |
| 1 | C1-C2-N4-C5 172°; C2-N4-C5-C6 -63°; C7-C8-C9-F10 -58°; O13-C14-C15-C16 60°; C14-C15-C16-O17 -68°; N4 on C5 equatorial; C6 on C5 axial; C9 on C8 equatorial; C15 on C14 axial; hydrogen bond O17-H···O13 2.05 Å | 0.00 |
| 2 | C1-C2-N4-C5 170°; C2-N4-C5-C6 -61°; C7-C8-C9-F10 60°; O13-C14-C15-C16 149°; C14-C15-C16-O17 -50°; N4 on C5 equatorial; C6 on C5 axial; C9 on C8 equatorial; C15 on C14 axial; hydrogen bond O17-H···O3 1.99 Å | 0.75 |
| 3 | C1-C2-N4-C5 177°; C2-N4-C5-C6 -65°; C7-C8-C9-F10 -59°; O13-C14-C15-C16 51°; C14-C15-C16-O17 177°; N4 on C5 equatorial; C6 on C5 axial; C9 on C8 equatorial; C15 on C14 axial | 1.82 |
| 4 | C1-C2-N4-C5 -176°; C2-N4-C5-C6 63°; C7-C8-C9-F10 178°; O13-C14-C15-C16 62°; C14-C15-C16-O17 67°; N4 on C5 equatorial; C6 on C5 axial; C9 on C8 equatorial; C15 on C14 axial | 2.89 |
| 5 | C1-C2-N4-C5 169°; C2-N4-C5-C6 60°; C7-C8-C9-F10 42°; O13-C14-C15-C16 -61°; C14-C15-C16-O17 168°; N4 on C5 axial; C6 on C5 equatorial; C9 on C8 axial; C15 on C14 equatorial | 4.03 |

**CC(=O)N[C@]1(C)C[C@@H](C(F)F)CO[C@H]1CCO**

| conformer | shape | relative energy (kcal/mol) |
| --- | --- | --- |
| 1 | C1-C2-N4-C5 -178°; C2-N4-C5-C6 -61°; C7-C8-C9-F10 57°; O13-C14-C15-C16 -57°; C14-C15-C16-O17 69°; N4 on C5 axial; C6 on C5 equatorial; C9 on C8 equatorial; C15 on C14 axial; hydrogen bond O17-H···O13 2.06 Å | 0.00 |
| 2 | C1-C2-N4-C5 180°; C2-N4-C5-C6 171°; C7-C8-C9-F10 177°; O13-C14-C15-C16 -64°; C14-C15-C16-O17 73°; hydrogen bond O17-H···O13 1.99 Å | 0.31 |
| 3 | C1-C2-N4-C5 175°; C2-N4-C5-C6 -72°; C7-C8-C9-F10 178°; O13-C14-C15-C16 -85°; C14-C15-C16-O17 -60°; hydrogen bond O17-H···O3 2.08 Å | 1.94 |
| 4 | C1-C2-N4-C5 -174°; C2-N4-C5-C6 -63°; C7-C8-C9-F10 -61°; O13-C14-C15-C16 -50°; C14-C15-C16-O17 -172°; N4 on C5 axial; C6 on C5 equatorial; C9 on C8 equatorial; C15 on C14 axial | 2.35 |
| 5 | C1-C2-N4-C5 -177°; C2-N4-C5-C6 -168°; C7-C8-C9-F10 -64°; O13-C14-C15-C16 -171°; C14-C15-C16-O17 61°; hydrogen bond O17-H···O3 2.11 Å | 3.05 |

**CC(=O)N[C@]1(C)C[C@@H](C(F)F)CO[C@@H]1CCO**

| conformer | shape | relative energy (kcal/mol) |
| --- | --- | --- |
| 1 | C1-C2-N4-C5 177°; C2-N4-C5-C6 61°; C7-C8-C9-F10 -63°; O13-C14-C15-C16 -70°; C14-C15-C16-O17 46°; N4 on C5 axial; C6 on C5 equatorial; C9 on C8 equatorial; C15 on C14 equatorial; hydrogen bond N4-H···O17 1.96 Å; hydrogen bond O17-H···O13 2.07 Å | 0.00 |
| 2 | C1-C2-N4-C5 172°; C2-N4-C5-C6 62°; C7-C8-C9-F10 64°; O13-C14-C15-C16 63°; C14-C15-C16-O17 61°; N4 on C5 axial; C6 on C5 equatorial; C9 on C8 equatorial; C15 on C14 equatorial | 0.82 |
| 3 | C1-C2-N4-C5 177°; C2-N4-C5-C6 61°; C7-C8-C9-F10 64°; O13-C14-C15-C16 59°; C14-C15-C16-O17 175°; N4 on C5 axial; C6 on C5 equatorial; C9 on C8 equatorial; C15 on C14 equatorial | 1.22 |
| 4 | C1-C2-N4-C5 172°; C2-N4-C5-C6 60°; C7-C8-C9-F10 -179°; O13-C14-C15-C16 63°; C14-C15-C16-O17 175°; N4 on C5 axial; C6 on C5 equatorial; C9 on C8 equatorial; C15 on C14 equatorial | 2.19 |
| 5 | C1-C2-N4-C5 177°; C2-N4-C5-C6 62°; C7-C8-C9-F10 -178°; O13-C14-C15-C16 -78°; C14-C15-C16-O17 57°; N4 on C5 axial; C6 on C5 equatorial; C9 on C8 equatorial; C15 on C14 equatorial; hydrogen bond N4-H···O17 2.04 Å | 2.39 |